**Computed enthalpies of homolysis (isolated molecules, 298.15 K, some bonds left out, machine-learned potential, ±0.5 kcal/mol)**

COc1ccc([SiH3])o1:

bond: radicals formed | enthalpy of homolysis (kcal/mol)
C-O: [CH3] + [O]c1ccc([SiH3])o1 | 46.4
Si-H: COc1ccc([SiH2])o1 + [H] | 90.2
C-H: [CH2]Oc1ccc([SiH3])o1 + [H] | 99.2
C-Si: COc1cc[c]o1 + [SiH3] | 108.8
C-O: C[O] + [SiH3]c1cc[c]o1 | 109.2
C-H: COc1c[c]c([SiH3])o1 + [H] | 118.9
C-H: COc1[c]cc([SiH3])o1 + [H] | 120.7

CP(C)(=O)c1ccc(F)o1:

C-P: [CH3] + C[P](=O)c1ccc(F)o1 | 86.2
C-H: [CH2]P(C)(=O)c1ccc(F)o1 + [H] | 103.1
C-P: C[P](C)=O + Fc1cc[c]o1 | 106.0
C-H: CP(C)(=O)c1[c]cc(F)o1 + [H] | 121.2
C-H: CP(C)(=O)c1c[c]c(F)o1 + [H] | 122.0
C-F: CP(C)(=O)c1cc[c]o1 + [F] | 130.5

CP(C)(=O)c1ccco1:

C-P: [CH3] + C[P](=O)c1ccco1 | 86.0
C-H: [CH2]P(C)(=O)c1ccco1 + [H] | 103.2
C-P: C[P](C)=O + [c]1ccco1 | 104.6
C-H: CP(C)(=O)c1cc[c]o1 + [H] | 119.5
C-H: CP(C)(=O)c1c[c]co1 + [H] | 120.0
C-H: CP(C)(=O)c1[c]cco1 + [H] | 121.2

CP(C)c1ccc(CC#N)o1:

C-P: [CH3] + C[P]c1ccc(CC#N)o1 | 69.8
C-H: CP(C)c1ccc([CH]C#N)o1 + [H] | 79.0
C-P: C[P]C + N#CCc1cc[c]o1 | 95.6
C-H: [CH2]P(C)c1ccc(CC#N)o1 + [H] | 98.6
C-C: CP(C)c1cc[c]o1 + [CH2]C#N | 102.4
C-C: [CH2]c1ccc(P(C)C)o1 + [C]#N | 102.9
C-H: CP(C)c1[c]cc(CC#N)o1 + [H] | 120.1
C-H: CP(C)c1c[c]c(CC#N)o1 + [H] | 120.6

CP(C)c1ccc(CCl)o1:

C-Cl: [CH2]c1ccc(P(C)C)o1 + [Cl] | 67.1
C-P: [CH3] + C[P]c1ccc(CCl)o1 | 69.7
C-H: CP(C)c1ccc([CH]Cl)o1 + [H] | 84.4
C-P: C[P]C + ClCc1cc[c]o1 | 95.4
C-H: [CH2]P(C)c1ccc(CCl)o1 + [H] | 98.7
C-C: CP(C)c1cc[c]o1 + [CH2]Cl | 108.2
C-H: CP(C)c1c[c]c(CCl)o1 + [H] | 119.9
C-H: CP(C)c1[c]cc(CCl)o1 + [H] | 120.0

CP(C)c1ccc(F)o1:

C-P: [CH3] + C[P]c1ccc(F)o1 | 69.9
C-P: C[P]C + Fc1cc[c]o1 | 96.8
C-H: [CH2]P(C)c1ccc(F)o1 + [H] | 98.6
C-H: CP(C)c1[c]cc(F)o1 + [H] | 119.8
C-H: CP(C)c1c[c]c(F)o1 + [H] | 121.8
C-F: CP(C)c1cc[c]o1 + [F] | 130.1

CP(C)c1ccc([Si](C)(C)C)o1:

C-P: [CH3] + C[P]c1ccc([Si](C)(C)C)o1 | 69.4
C-Si: C[Si](C)c1ccc(P(C)C)o1 + [CH3] | 91.7
C-P: C[P]C + C[Si](C)(C)c1cc[c]o1 | 94.4
C-H: [CH2]P(C)c1ccc([Si](C)(C)C)o1 + [H] | 98.6
C-H: [CH2][Si](C)(C)c1ccc(P(C)C)o1 + [H] | 101.5
C-Si: CP(C)c1cc[c]o1 + C[Si](C)C | 112.4
C-H: CP(C)c1c[c]c([Si](C)(C)C)o1 + [H] | 118.9
C-H: CP(C)c1[c]cc([Si](C)(C)C)o1 + [H] | 119.5

CS(=O)(=O)Oc1ccc(C2CC2)o1:

O-S: C[S](=O)=O + [O]c1ccc(C2CC2)o1 | 33.8
C-H: CS(=O)(=O)Oc1ccc([C]2CC2)o1 + [H] | 95.7
C-H: [CH2]S(=O)(=O)Oc1ccc(C2CC2)o1 + [H] | 105.1
C-O: CS([O])(=O)=O + [c]1ccc(C2CC2)o1 | 105.8
C-H: CS(=O)(=O)Oc1ccc(C2[CH]C2)o1 + [H] | 109.2
C-H: CS(=O)(=O)Oc1c[c]c(C2CC2)o1 + [H] | 120.0
C-H: CS(=O)(=O)Oc1[c]cc(C2CC2)o1 + [H] | 121.6
C-C: CS(=O)(=O)Oc1cc[c]o1 + [CH]1CC1 | 122.5